Computed bond lengths and angles (isolated molecules, atoms numbered as in the SMILES, hydrogens last):

**O=C(Oc1csnn1)c1cnnnc1[N+](=O)[O-]**

bond	length (Å)
O1=C2	1.197
C2-O3	1.346
O3-C4	1.372
C4:C5	1.369
C5:S6	1.686
S6:N7	1.675
N7:N8	1.287
C2-C9	1.488
C9:C10	1.385
C10:N11	1.337
N11:N12	1.317
N12:N13	1.326
N13:C14	1.319
C14-N15	1.470
N15=O16	1.214
N15-O17	1.217
N8:C4	1.356
C14:C9	1.383
C5-H18	1.073
C10-H19	1.080

angle	value (degrees)
O1-C2-O3	126.2
O1-C2-C9	124.2
O3-C2-C9	109.6
C2-O3-C4	120.7
O3-C4-C5	131.0
O3-C4-N8	113.2
C5-C4-N8	115.8
C4-C5-S6	106.1
C5-S6-N7	93.7
S6-N7-N8	111.6
N7-N8-C4	112.8
C2-C9-C10	124.0
C2-C9-C14	122.8
C10-C9-C14	113.2

**O=C(Oc1n[nH]c(OC(F)(F)F)n1)c1ccc2ccnnc2c1**

bond	length (Å)
O1=C2	1.197
C2-O3	1.371
O3-C4	1.357
C4:N5	1.309
N5:N6	1.363
N6:C7	1.336
C7-O8	1.349
O8-C9	1.374
C9-F10	1.319
C9-F11	1.317
C9-F12	1.318
C7:N13	1.305
C2-C14	1.481
C14:C15	1.421
C15:C16	1.366
C16:C17	1.419
C17:C18	1.404
C18:C19	1.369
C19:N20	1.362
N20:N21	1.299
N21:C22	1.365
C22:C23	1.416
N13:C4	1.359
C23:C14	1.371
C22:C17	1.411
N6-H24	1.003
C15-H25	1.080
C16-H26	1.081
C18-H27	1.081
C19-H28	1.080
C23-H29	1.079

angle	value (degrees)
O1-C2-O3	123.0
O1-C2-C14	125.4
O3-C2-C14	111.7
C2-O3-C4	114.9
O3-C4-N5	121.2
O3-C4-N13	121.6
N5-C4-N13	117.1
C4-N5-N6	101.0
N5-N6-C7	109.1
N6-C7-O8	118.7
N6-C7-N13	112.1
O8-C7-N13	129.2
C7-O8-C9	117.8
O8-C9-F10	111.7

**O=C(Oc1n[nH]c(S)n1)C1CCCC1**

bond	length (Å)
O1=C2	1.195
C2-O3	1.379
O3-C4	1.357
C4:N5	1.311
N5:N6	1.360
N6:C7	1.344
C7-S8	1.744
C7:N9	1.319
C2-C10	1.502
C10-C11	1.553
C11-C12	1.525
C12-C13	1.526
C13-C14	1.536
N9:C4	1.354
C14-C10	1.543
N6-H15	1.003
S8-H16	1.336
C10-H17	1.088
C11-H18	1.089
C11-H19	1.090
C12-H20	1.092
C12-H21	1.089
C13-H22	1.092
C13-H23	1.088
C14-H24	1.088
C14-H25	1.089

angle	value (degrees)
O1-C2-O3	122.4
O1-C2-C10	127.9
O3-C2-C10	109.6
C2-O3-C4	115.2
O3-C4-N5	121.3
O3-C4-N9	121.7
N5-C4-N9	116.9
C4-N5-N6	100.9
N5-N6-C7	110.3
N6-C7-S8	122.9
N6-C7-N9	110.2
S8-C7-N9	126.9
C7-N9-C4	101.7
C2-C10-C11	108.3

**O=C(Oc1n[nH]cc1Br)c1ccccc1**

bond	length (Å)
O1=C2	1.198
C2-O3	1.372
O3-C4	1.364
C4:N5	1.318
N5:N6	1.345
N6:C7	1.351
C7:C8	1.375
C8-Br9	1.857
C2-C10	1.481
C10:C11	1.394
C11:C12	1.387
C12:C13	1.392
C13:C14	1.391
C14:C15	1.389
C8:C4	1.405
C15:C10	1.394
N6-H16	1.002
C7-H17	1.075
C11-H18	1.080
C12-H19	1.080
C13-H20	1.081
C14-H21	1.080
C15-H22	1.079

angle	value (degrees)
O1-C2-O3	122.8
O1-C2-C10	125.7
O3-C2-C10	111.5
C2-O3-C4	115.4
O3-C4-N5	120.3
O3-C4-C8	127.2
N5-C4-C8	112.4
C4-N5-N6	103.7
N5-N6-C7	113.6
N6-C7-C8	105.7
C7-C8-Br9	128.3
C7-C8-C4	104.5
Br9-C8-C4	127.1
C2-C10-C11	117.5

**O=C(Oc1n[nH]nc1Oc1ccnc(F)n1)[C@H]1CCCO1**

bond	length (Å)
O1=C2	1.195
C2-O3	1.367
O3-C4	1.358
C4:N5	1.323
N5:N6	1.321
N6:N7	1.319
N7:C8	1.324
C8-O9	1.360
O9-C10	1.342
C10:C11	1.396
C11:C12	1.376
C12:N13	1.347
N13:C14	1.307
C14-F15	1.322
C14:N16	1.325
C2-C17	1.518
C17-C18	1.529
C18-C19	1.528
C19-C20	1.529
C20-O21	1.437
C8:C4	1.407
N16:C10	1.319
O21-C17	1.402
N6-H22	1.003
C11-H23	1.077
C12-H24	1.081
C17-H25	1.089
C18-H26	1.089
C18-H27	1.087
C19-H28	1.087
C19-H29	1.090
C20-H30	1.088
C20-H31	1.090

angle	value (degrees)
O1-C2-O3	123.8
O1-C2-C17	126.9
O3-C2-C17	109.2
C2-O3-C4	118.2
O3-C4-N5	117.9
O3-C4-C8	133.5
N5-C4-C8	108.4
C4-N5-N6	103.1
N5-N6-N7	116.9
N6-N7-C8	103.0
N7-C8-O9	118.0
N7-C8-C4	108.7
O9-C8-C4	133.1
C8-O9-C10	119.1

**O=C(Oc1nc2c(s1)CCCC2)c1[nH]nc2c1OCC2**

bond	length (Å)
O1=C2	1.206
C2-O3	1.352
O3-C4	1.367
C4:N5	1.288
N5:C6	1.380
C6:C7	1.360
C7:S8	1.727
C7-C9	1.498
C9-C10	1.530
C10-C11	1.527
C11-C12	1.528
C2-C13	1.449
C13:N14	1.375
N14:N15	1.338
N15:C16	1.327
C16:C17	1.390
C17-O18	1.344
O18-C19	1.464
C19-C20	1.552
S8:C4	1.732
C17:C13	1.379
C12-C6	1.495
C20-C16	1.493
C9-H21	1.093
C9-H22	1.091
C10-H23	1.090
C10-H24	1.093
C11-H25	1.090
C11-H26	1.093
C12-H27	1.093
C12-H28	1.090
N14-H29	1.004
C19-H30	1.085
C19-H31	1.089
C20-H32	1.087
C20-H33	1.090

angle	value (degrees)
O1-C2-O3	124.9
O1-C2-C13	124.4
O3-C2-C13	110.7
C2-O3-C4	120.6
O3-C4-N5	118.0
O3-C4-S8	125.4
N5-C4-S8	116.7
C4-N5-C6	109.5
N5-C6-C7	115.9
N5-C6-C12	121.0
C7-C6-C12	123.2
C6-C7-S8	110.0
C6-C7-C9	125.2
S8-C7-C9	124.8